Computed enthalpies of isomers (isolated molecules, 298.15 K)

C12H9NO4 (±0.3 kcal/mol)

{"isomer": "O=C1NC(=O)[C@H](c2ccco2)[C@H]1c1ccco1", "relative_enthalpy_kcal_per_mol": 0.0}
{"isomer": "O=C1NC(=O)[C@H](c2ccco2)[C@@H]1c1ccco1", "relative_enthalpy_kcal_per_mol": 1.3}

C15H21BN4O3 (±0.3 kcal/mol)

{"isomer": "OB(O)[C@H]1CCc2nn(C#CN3CO[C@@H]4CCCC[C@@H]43)nc2C1", "relative_enthalpy_kcal_per_mol": 0.0}
{"isomer": "OB(O)[C@H]1CCc2nn(C#CN3CO[C@H]4CCCC[C@@H]43)nc2C1", "relative_enthalpy_kcal_per_mol": 1.7}
{"isomer": "OB(O)[C@H]1CCc2nn(C#CN3CO[C@H]4CCCC[C@H]43)nc2C1", "relative_enthalpy_kcal_per_mol": 2.4}
{"isomer": "OB(O)[C@H]1CCc2nn(C#CN3CO[C@@H]4CCCC[C@H]43)nc2C1", "relative_enthalpy_kcal_per_mol": 4.0}

C7H10O4S (±0.2 kcal/mol)

{"isomer": "CC(=O)[C@H]1C[C@@H]1S(=O)(=O)CC=O", "relative_enthalpy_kcal_per_mol": 0.0}
{"isomer": "CC(=O)[C@H]1C[C@H]1S(=O)(=O)CC=O", "relative_enthalpy_kcal_per_mol": 4.4}

C13H18O (±0.2 kcal/mol)

{"isomer": "COc1cccc(/C=C/C(C)(C)C)c1", "relative_enthalpy_kcal_per_mol": 0.0}
{"isomer": "COc1cccc(/C=C\\C(C)(C)C)c1", "relative_enthalpy_kcal_per_mol": 5.7}

C11H18O3 (±0.2 kcal/mol)

{"isomer": "C=C[C@H](CCO)C[C@@H](C=C)C(=O)OC", "relative_enthalpy_kcal_per_mol": 0.0}
{"isomer": "C=C[C@H](CCO)C[C@H](C=C)C(=O)OC", "relative_enthalpy_kcal_per_mol": 0.8}

C11H12ClN (±0.6 kcal/mol)

{"isomer": "C=CCC(=N)Cc1ccc(Cl)cc1", "relative_enthalpy_kcal_per_mol": 0.0}
{"isomer": "ClC/C=C(\\c1ccncc1)C1CC1", "relative_enthalpy_kcal_per_mol": 15.3}